Proton affinities (calculated, gas phase, 298.15 K, ±1.9 kJ/mol)

NCN1CCN(O)CC1:

ion formed	atom	proton affinity (kJ/mol)
NC[NH+]1CCN(O)CC1	N	966
[NH3+]CN1CCN(O)CC1	N	926
NCN1CC[NH+](O)CC1	N	924

CCC(=O)OCC#N:

ion formed	atom	proton affinity (kJ/mol)
CCC(=[OH+])OCC#N	O	786

[C-]#[N+]CN(C)C:

ion formed	atom	proton affinity (kJ/mol)
[C-]#[N+]C[NH+](C)C	N	879

N#CCCOC(F)(F)F:

ion formed	atom	proton affinity (kJ/mol)
[NH+]#CCCOC(F)(F)F	N	772
N#CCC[OH+]C(F)(F)F	O	670

SC12CCC1COCN2:

ion formed	atom	proton affinity (kJ/mol)
SC12CCC1COC[NH2+]2	N	916

COCNCO:

ion formed	atom	proton affinity (kJ/mol)
COC[NH2+]CO	N	895
C[OH+]CNCO	O	869

[O-][O+]=CCCl:

ion formed	atom	proton affinity (kJ/mol)
[O-][OH+2]=CCCl	O	556

C=C(C)C(C=O)CN:

ion formed	atom	proton affinity (kJ/mol)
C=C(C)C(C=O)C[NH3+]	N	947

CCNOC(C)=O:

ion formed	atom	proton affinity (kJ/mol)
CC[NH2+]OC(C)=O	N	896
CCNOC(C)=[OH+]	O	860
CCN[OH+]C(C)=O	O	749

O=C1C(O)CCC1CO:

ion formed	atom	proton affinity (kJ/mol)
OCC1CCC(O)C1=[OH+]	O	849
O=C1C([OH2+])CCC1CO	O	828

O=C(F)CB(O)O:

ion formed	atom	proton affinity (kJ/mol)
OB(O)CC(=[OH+])F	O	775
O=C(F)CB(O)[OH2+]	O	716